# Acidities of OOCCC1CCC1, calculated (gas phase, 298.15 K, machine-learned potential, ±0.02 eV)

ion formed: atom, deprotonation enthalpy (eV)
[O-]OCCC1CCC1: O, 15.933